**Bond lengths and angles of CP(C)[C@@](NO)(Oc1nc(CN)nc2ccnnc12)OC(F)(F)F, calculated (isolated molecules, atoms numbered as in the SMILES, hydrogens last)**

| bond | length (Å) |
| --- | --- |
| C1-P2 | 1.837 |
| P2-C3 | 1.838 |
| P2-C4 | 1.906 |
| C4-N5 | 1.437 |
| N5-O6 | 1.428 |
| C4-O7 | 1.420 |
| O7-C8 | 1.333 |
| C8:N9 | 1.298 |
| N9:C10 | 1.372 |
| C10-C11 | 1.499 |
| C11-N12 | 1.450 |
| C10:N13 | 1.304 |
| N13:C14 | 1.366 |
| C14:C15 | 1.399 |
| C15:C16 | 1.374 |
| C16:N17 | 1.357 |
| N17:N18 | 1.306 |
| N18:C19 | 1.351 |
| C4-O20 | 1.438 |
| O20-C21 | 1.343 |
| C21-F22 | 1.322 |
| C21-F23 | 1.336 |
| C21-F24 | 1.333 |
| C19:C8 | 1.436 |
| C19:C14 | 1.401 |
| C1-H25 | 1.091 |
| C1-H26 | 1.086 |
| C1-H27 | 1.088 |
| C3-H28 | 1.090 |
| C3-H29 | 1.089 |
| C3-H30 | 1.087 |
| N5-H31 | 1.017 |
| O6-H32 | 0.960 |
| C11-H33 | 1.099 |
| C11-H34 | 1.091 |
| N12-H35 | 1.011 |
| N12-H36 | 1.009 |
| C15-H37 | 1.080 |
| C16-H38 | 1.080 |

| angle | value (degrees) |
| --- | --- |
| C1-P2-C3 | 97.4 |
| C1-P2-C4 | 100.5 |
| C3-P2-C4 | 95.9 |
| P2-C4-N5 | 109.3 |
| P2-C4-O7 | 107.8 |
| P2-C4-O20 | 115.4 |
| N5-C4-O7 | 108.6 |
| N5-C4-O20 | 106.2 |
| O7-C4-O20 | 109.3 |
| C4-N5-O6 | 107.8 |
| C4-O7-C8 | 122.5 |
| O7-C8-N9 | 122.8 |
| O7-C8-C19 | 115.4 |
| N9-C8-C19 | 121.8 |